Bonds broken and formed (computed, gas phase, 298.15 K, bond dissociation enthalpies in kcal/mol, from a machine-learned potential, ±0.5 kcal/mol)

ClCc1ncccn1 + BrBr → ClCc1nccc(Br)n1 + Br
Broken: C-H in ClCc1ncccn1 106.9, Br-Br in BrBr 46.0
Formed: C-Br in ClCc1nccc(Br)n1 76.7, H-Br in Br 87.2
ΔH = 152.9 - 163.9 = -11.0 kcal/mol

Clc1ncccn1 + N → Nc1cnc(Cl)nc1 + [H][H]
Broken: C-H in Clc1ncccn1 115.5, N-H in N 107.2
Formed: C-N in Nc1cnc(Cl)nc1 105.9, H-H in [H][H] 104.1
ΔH = 222.7 - 210.0 = 12.7 kcal/mol